# Conformers (computed, gas phase, atoms numbered as in the SMILES, hydrogens last, ±0.4 kJ/mol)

## CO[C@@](C)(O)OC(F)(F)F

conformer: shape | energy above the lowest (kJ/mol)
1: C1-O2-C3-C4 47°; O2-C3-O5-H17 40°; O2-C3-O6-C7 -47°; C3-O6-C7-F8 -40° | 0.00
2: C1-O2-C3-C4 60°; O2-C3-O5-H17 42°; O2-C3-O6-C7 168°; C3-O6-C7-F8 46° | 3.52
3: C1-O2-C3-C4 -174°; O2-C3-O5-H17 89°; O2-C3-O6-C7 73°; C3-O6-C7-F8 75° | 4.42
4: C1-O2-C3-C4 -61°; O2-C3-O5-H17 54°; O2-C3-O6-C7 -45°; C3-O6-C7-F8 -159° | 4.59
5: C1-O2-C3-C4 -54°; O2-C3-O5-H17 55°; O2-C3-O6-C7 79°; C3-O6-C7-F8 77° | 9.03

## CC(C)[C@@H]1CO[C@H](C=O)C1

1: C1-C2-C4-C5 177°; O6-C7-C8-O9 149° | 0.00
2: C1-C2-C4-C5 -58°; O6-C7-C8-O9 -146° | 1.24
3: C1-C2-C4-C5 61°; O6-C7-C8-O9 -161° | 5.86
4: C1-C2-C4-C5 -169°; O6-C7-C8-O9 146° | 6.83
5: C1-C2-C4-C5 62°; O6-C7-C8-O9 147° | 7.44

## C=Cc1ccoc1NN

1: C1-C2-C3-C4 -7°; O6-C7-N8-N9 -59°; C7-N8-N9-H16 85° | 0.00
2: C1-C2-C3-C4 -155°; O6-C7-N8-N9 -35°; C7-N8-N9-H16 87° | 1.85
3: C1-C2-C3-C4 158°; O6-C7-N8-N9 119°; C7-N8-N9-H16 86° | 4.57
4: C1-C2-C3-C4 -151°; O6-C7-N8-N9 74°; C7-N8-N9-H16 28° | 6.40

## CSC[C@@H](C)CC1CC1

1: C1-S2-C3-C4 -68°; S2-C3-C4-C5 174°; C3-C4-C6-C7 172°; C4-C6-C7-C8 -80° | 0.00
2: C1-S2-C3-C4 71°; S2-C3-C4-C5 64°; C3-C4-C6-C7 175°; C4-C6-C7-C8 -150° | 0.89
3: C1-S2-C3-C4 -68°; S2-C3-C4-C5 174°; C3-C4-C6-C7 -61°; C4-C6-C7-C8 160° | 1.05
4: C1-S2-C3-C4 68°; S2-C3-C4-C5 63°; C3-C4-C6-C7 174°; C4-C6-C7-C8 162° | 1.87
5: C1-S2-C3-C4 -179°; S2-C3-C4-C5 169°; C3-C4-C6-C7 173°; C4-C6-C7-C8 -150° | 2.55

## CSc1nnn(CN)c1Cl

1: C1-S2-C3-N4 -5°; N5-N6-C7-N8 98°; N6-C7-N8-H16 -58° | 0.00
2: C1-S2-C3-N4 -3°; N5-N6-C7-N8 -99°; N6-C7-N8-H16 81° | 10.22

## COC[C@@H](C)CC(=O)OC

1: C1-O2-C3-C4 -180°; O2-C3-C4-C5 -65°; C3-C4-C6-C7 65°; C4-C6-C7-O8 15°; C6-C7-O9-C10 -178° | 0.00
2: C1-O2-C3-C4 -178°; O2-C3-C4-C5 -63°; C3-C4-C6-C7 67°; C4-C6-C7-O8 9°; C6-C7-O9-C10 -179° | 0.07
3: C1-O2-C3-C4 -81°; O2-C3-C4-C5 -177°; C3-C4-C6-C7 72°; C4-C6-C7-O8 47°; C6-C7-O9-C10 179° | 1.15
4: C1-O2-C3-C4 179°; O2-C3-C4-C5 -65°; C3-C4-C6-C7 166°; C4-C6-C7-O8 -20°; C6-C7-O9-C10 177° | 1.26
5: C1-O2-C3-C4 178°; O2-C3-C4-C5 -178°; C3-C4-C6-C7 -58°; C4-C6-C7-O8 -10°; C6-C7-O9-C10 179° | 2.89